## Geometry (calculated, isolated molecules, Å, at the energy minimum)

### CC(C)(CC(=O)c1ccccc1CCO)c1cc[nH]c1Cl, C17H20ClNO2

41
CC(C)(CC(=O)c1ccccc1CCO)c1cc[nH]c1Cl C17H20ClNO2
H -1.8002 -1.6356 -3.3811
H 0.2249 3.2596 -0.7656
H -0.8086 -4.4354 0.6044
H -1.2603 0.0003 -3.7560
H -3.7267 -0.7139 -2.1680
H -0.6275 -3.1332 -1.7605
C -1.9379 -1.4024 0.6823
H -0.1403 -1.1392 -3.0014
C -1.0995 -3.4335 0.3462
C 2.7997 2.1683 1.8662
N -1.6673 -2.6027 1.2733
C 1.3456 -0.9256 2.0667
C -3.1173 0.1189 -1.8176
C -1.5596 -1.4374 -0.6421
H -0.8290 1.6353 -2.0117
C -1.0264 -2.7474 -0.8394
H -1.7701 -2.7880 2.2537
C -1.6576 -0.3271 -1.6653
C 0.9516 2.9507 -0.0269
H -3.5321 0.4736 -0.8759
C 1.5739 3.9134 0.7568
Cl -2.5994 -0.1442 1.6380
H 3.5120 1.8618 2.6212
C 1.2642 1.5960 0.1076
H 1.2460 -0.5147 3.0712
C 2.5015 3.5174 1.7104
H 2.7070 -0.7933 0.4188
H -1.3396 1.3762 -0.3591
C 2.2070 1.1881 1.0718
H 1.3320 4.9584 0.6264
C -1.1753 -0.8125 -3.0330
C 0.5978 0.6123 -0.8081
H 2.9880 4.2525 2.3361
O 1.5233 -2.3233 2.2233
H 0.4163 -0.7168 1.5304
H 3.4053 -0.3310 1.9719
H 1.4015 -2.7212 1.3576
O 1.1909 -0.3662 -1.2160
C 2.5159 -0.2603 1.3460
C -0.8421 0.8957 -1.2032
H -3.1878 0.9263 -2.5491

Rotational constants (GHz): 0.408, 0.237, 0.203

### CN(C)[C@@H](N)[C@@H]1C[C@@H](NCn2cccc2)CCS1, C13H24N4S

42
CN(C)[C@@H](N)[C@@H]1C[C@@H](NCn2cccc2)CCS1 C13H24N4S
C 2.5703 -2.5926 -2.0065
H 1.8764 2.6233 -1.2441
C 3.4386 -2.8604 0.0508
H 0.7650 -0.3232 -2.8268
C 0.3239 -1.6699 -1.3916
C 2.1465 -2.4085 0.1753
H 2.3542 -2.5461 -3.0603
H -0.5889 2.9401 1.9686
C 3.7089 -2.9761 -1.3387
H -3.9778 -0.1096 1.1226
C -1.0093 1.3699 0.1197
H -2.7005 -0.7298 0.0617
C 0.4071 0.8363 0.2771
H 1.0012 1.5258 0.8770
C 1.1087 0.6354 -1.0638
N -1.9997 0.0183 1.9055
H 4.6226 -3.3135 -1.7956
H 0.0613 3.5812 -2.6190
C -1.7867 1.3946 1.4369
H 1.5562 -2.1859 1.0475
C 1.2406 1.9527 -1.8241
C -2.4202 -0.0121 3.2985
H -1.5462 0.7485 -0.5941
H -3.3601 0.5416 3.4637
H 0.3591 -0.0976 0.8373
C -3.0146 -0.6436 1.0991
H -0.7258 2.0051 -2.7253
S -0.9992 3.0445 -0.5916
N -1.0300 2.1500 2.4239
C -0.0911 2.6346 -2.1028
H -0.1679 -2.2920 -2.1377
H 1.7495 1.7674 -2.7755
H -3.1734 -1.6487 1.4847
H -2.7741 1.8558 1.2403
H -2.5863 -1.0466 3.5917
H -0.2640 -1.7037 -0.4760
H 4.1076 -3.0856 0.8626
N 1.6185 -2.2570 -1.0798
H 2.1202 0.2621 -0.8589
H -1.6436 0.4041 3.9316
N 0.3661 -0.3182 -1.8959
H -1.6428 2.5293 3.1320

Rotational constants (GHz): 0.523, 0.252, 0.197

### CN(C)[C@@H](N)[C@@H]1C[C@H](NCn2cccc2)CCS1, C13H24N4S

42
CN(C)[C@@H](N)[C@@H]1C[C@H](NCn2cccc2)CCS1 C13H24N4S
H 1.4321 -2.3379 1.0672
C 0.9240 1.5153 -3.8915
C 0.7942 0.4731 0.5795
H 2.8396 0.4134 -1.3846
H 0.4536 3.1282 1.1764
C 0.5137 1.6367 -0.3615
H 3.2212 1.8392 -2.3464
H 0.6624 -1.0408 2.7262
H 1.3526 -0.2970 0.0417
C -0.4696 -0.1675 1.1428
C 0.0413 0.7130 -4.5756
H 1.3971 -1.2696 -2.3007
H -0.3331 3.6053 -0.3328
H 1.5967 3.0449 -1.3453
H -0.4804 -3.6480 3.5063
H -0.5750 1.0176 -5.4034
N 0.4542 -2.4884 1.2686
C -0.1122 -1.3703 2.0295
C 0.1170 -0.5819 -3.9976
S -1.4349 1.0095 2.1296
H -0.0413 -2.2377 4.4906
H -0.1552 1.2793 -1.1598
C 1.0412 -0.5157 -2.9820
H -1.0940 -0.5106 0.3099
N -1.2390 -1.7690 2.8490
H -2.6918 -1.5940 1.3494
H -3.1727 -2.5169 2.7644
C -2.3456 -2.3179 2.0850
C -0.1848 2.7743 0.3647
C 2.4102 1.2792 -1.8844
H -1.6882 -2.8699 4.5537
H 1.1693 2.5563 -4.0152
H -2.1894 2.0301 0.0935
C -1.5348 2.3428 0.9100
H -2.0256 3.1658 1.4280
H -0.4310 -1.4583 -4.2967
N 1.5392 0.7593 -2.9298
H 1.4216 0.8289 1.4009
H -0.0238 -2.6146 0.3854
C -0.8372 -2.6888 3.8990
N 1.7665 2.1410 -0.9229
H -2.0880 -3.2585 1.5790

Rotational constants (GHz): 0.599, 0.221, 0.191

### CN(C)[C@@H](N)[C@H]1C[C@@H](NCn2cccc2)CCS1, C13H24N4S

42
CN(C)[C@@H](N)[C@H]1C[C@@H](NCn2cccc2)CCS1 C13H24N4S
H -3.0040 -0.6457 0.8385
N -0.0737 -0.5947 -3.2253
H 2.6429 1.5565 -1.0940
C -0.3042 -1.3936 0.9968
H -1.1489 3.1659 3.0409
H 0.4953 -3.2915 0.4068
H 1.4731 2.7907 -1.6336
S 2.1689 -1.2930 -1.0732
C -1.8857 0.0747 3.9029
H 1.0759 1.0055 -4.9064
H -1.3326 -0.1834 -0.4652
H -1.3400 -2.4910 2.3543
C 2.1327 -1.9075 0.6276
H 0.8626 -2.8355 2.0744
C -1.4440 2.1339 3.1126
H -0.7687 -1.7315 -1.0720
H -2.0253 -0.8243 4.4785
C 1.3710 1.7307 -4.1531
H 3.0254 2.5873 -2.4632
H 0.0159 -0.5466 1.6241
H 0.6483 -1.2659 -3.4584
N -1.5452 -1.9748 1.5078
H -3.4069 -1.5681 2.2848
H 2.2692 2.2291 -4.5111
C 0.4647 0.4225 -2.3510
H -0.4238 -0.1966 -4.0831
H 2.4397 -1.1022 1.2981
C 0.7313 -0.1846 -0.9679
H -1.0747 1.5903 5.2536
H 2.8982 -2.6811 0.6683
C 2.2205 2.0517 -1.9642
H 0.9871 0.6223 -0.2773
C -2.6074 -1.0354 1.7732
N 1.6639 1.0749 -2.8890
H -0.3321 1.1761 -2.2110
C -1.9488 1.3675 2.0889
H 0.5734 2.4859 -4.0583
N -2.2282 0.1188 2.5777
C -1.4029 1.3093 4.2682
C -0.5029 -0.8956 -0.4281
C 0.7815 -2.4574 1.0501
H -2.1415 1.6064 1.0572

Rotational constants (GHz): 0.584, 0.220, 0.194